Tautomers (calculated, gas phase, 298.15 K, ±1.5 kJ/mol):

tautomer A	tautomer B	ΔH (A to B) (kJ/mol)	ΔG (A to B) (kJ/mol)
CCNc1cnc[nH]1	CCNc1c[nH]cn1	-13.1	-12.6